# Conformers (computed, isolated molecules, atoms numbered as in the SMILES, hydrogens last, from a machine-learned potential, ±0.4 kJ/mol)

## COC(=O)/C=C/C=C\C=C\CCl

conformer: shape, ΔE (kJ/mol)
1: C1-O2-C3-O4 0°; O2-C3-C5-C6 -180°; C5-C6-C7-C8 180°; C7-C8-C9-C10 -178°; C9-C10-C11-Cl12 119°, 0.00
2: C1-O2-C3-O4 0°; O2-C3-C5-C6 0°; C5-C6-C7-C8 180°; C7-C8-C9-C10 -179°; C9-C10-C11-Cl12 118°, 3.15
3: C1-O2-C3-O4 0°; O2-C3-C5-C6 180°; C5-C6-C7-C8 180°; C7-C8-C9-C10 -180°; C9-C10-C11-Cl12 0°, 3.23
4: C1-O2-C3-O4 0°; O2-C3-C5-C6 0°; C5-C6-C7-C8 180°; C7-C8-C9-C10 -180°; C9-C10-C11-Cl12 0°, 5.27
5: C1-O2-C3-O4 0°; O2-C3-C5-C6 179°; C5-C6-C7-C8 -174°; C7-C8-C9-C10 41°; C9-C10-C11-Cl12 -117°, 12.75

## CC(=O)CC[C@@H](CC=O)c1ccco1

1: C1-C2-C4-C5 168°; C2-C4-C5-C6 -82°; C4-C5-C6-C7 70°; C5-C6-C7-C8 -83°; C6-C7-C8-O9 -7°, 0.00
2: C1-C2-C4-C5 177°; C2-C4-C5-C6 179°; C4-C5-C6-C7 174°; C5-C6-C7-C8 -74°; C6-C7-C8-O9 -7°, 1.92
3: C1-C2-C4-C5 166°; C2-C4-C5-C6 -58°; C4-C5-C6-C7 -163°; C5-C6-C7-C8 -66°; C6-C7-C8-O9 -6°, 2.19
4: C1-C2-C4-C5 169°; C2-C4-C5-C6 -63°; C4-C5-C6-C7 -174°; C5-C6-C7-C8 -178°; C6-C7-C8-O9 123°, 2.23
5: C1-C2-C4-C5 -178°; C2-C4-C5-C6 -177°; C4-C5-C6-C7 180°; C5-C6-C7-C8 -163°; C6-C7-C8-O9 11°, 2.44

## C[Si](C)(CF)[C@@H]1C[C@@](CN)(C(=O)O)C[C@@H](B(O)O)O1

1: C1-Si2-C4-F5 166°; C1-Si2-C6-C7 47°; C7-C8-C9-N10 -57°; C8-C9-N10-H33 88°; C7-C8-C11-O12 165°; Si2 on C6 equatorial; C9 on C8 equatorial; C11 on C8 axial; B16 on C15 axial; hydrogen bond O17-H···O12 2.19 Å, 0.00
2: C1-Si2-C4-F5 -171°; C1-Si2-C6-C7 62°; C7-C8-C9-N10 54°; C8-C9-N10-H33 157°; C7-C8-C11-O12 119°; Si2 on C6 equatorial; C9 on C8 equatorial; C11 on C8 axial; B16 on C15 axial; hydrogen bond O13-H···N10 1.78 Å; hydrogen bond O17-H···O19 2.27 Å; hydrogen bond O18-H···O12 1.86 Å, 1.42
3: C1-Si2-C4-F5 -55°; C1-Si2-C6-C7 58°; C7-C8-C9-N10 175°; C8-C9-N10-H33 -66°; C7-C8-C11-O12 113°; Si2 on C6 equatorial; C9 on C8 equatorial; C11 on C8 axial; B16 on C15 axial, 11.29
4: C1-Si2-C4-F5 -49°; C1-Si2-C6-C7 62°; C7-C8-C9-N10 178°; C8-C9-N10-H33 -63°; C7-C8-C11-O12 -45°; Si2 on C6 equatorial; C9 on C8 equatorial; C11 on C8 axial; B16 on C15 axial; hydrogen bond O13-H···O18 2.04 Å; hydrogen bond O17-H···O19 2.30 Å, 11.49
5: C1-Si2-C4-F5 63°; C1-Si2-C6-C7 56°; C7-C8-C9-N10 -64°; C8-C9-N10-H33 164°; C7-C8-C11-O12 -9°, 45.99

## CN(O)c1snc(NN)c1CN

1: C1-N2-O3-H16 133°; C1-N2-C4-S5 105°; N6-C7-N8-N9 13°; C7-N8-N9-H18 27°; C7-C10-C11-N12 49°; hydrogen bond N8-H···N12 2.20 Å, 0.00
2: C1-N2-O3-H16 -108°; C1-N2-C4-S5 12°; N6-C7-N8-N9 -12°; C7-N8-N9-H18 86°; C7-C10-C11-N12 -65°, 5.09
3: C1-N2-O3-H16 110°; C1-N2-C4-S5 3°; N6-C7-N8-N9 -13°; C7-N8-N9-H18 86°; C7-C10-C11-N12 -48°; hydrogen bond N8-H···N12 2.19 Å, 6.78
4: C1-N2-O3-H16 -153°; C1-N2-C4-S5 24°; N6-C7-N8-N9 107°; C7-N8-N9-H18 90°; C7-C10-C11-N12 132°; hydrogen bond O3-H···N12 1.86 Å, 14.58

## CN(C)c1cccc(Cl)c1C#Cc1cccnn1

1: C1-N2-C4-C5 -14°, 0.00
2: C1-N2-C4-C5 112°, 13.43

## O=C(Oc1nnc(Cl)nc1[N+](=O)[O-])c1cccc2cccnc12

1: O1-C2-O3-C4 -153°; C2-O3-C4-N5 40°; N9-C10-N11-O12 -53°; O1-C2-C14-C15 36°, 0.00
2: O1-C2-O3-C4 11°; C2-O3-C4-N5 -93°; N9-C10-N11-O12 101°; O1-C2-C14-C15 45°, 4.69
3: O1-C2-O3-C4 -4°; C2-O3-C4-N5 129°; N9-C10-N11-O12 140°; O1-C2-C14-C15 48°, 5.60